Bond dissociation enthalpies, calculated (gas phase, 298.15 K, ±1.8 kJ/mol):

ONC1CCOC1:

bond: radicals formed; bond dissociation enthalpy (kJ/mol)
C-H: ONC1[CH]COC1 + [H]; 414
C-H: ON[C]1CCOC1 + [H]; 400
C-H: ONC1C[CH]OC1 + [H]; 392
C-H: ONC1[CH]OCC1 + [H]; 390
N-H: O[N]C1CCOC1 + [H]; 343
O-H: [O]NC1CCOC1 + [H]; 318
C-N: [NH]O + [CH]1CCOC1; 293
N-O: [OH] + [NH]C1CCOC1; 268

ONC1CCON1:

C-H: ONC1[CH]CON1 + [H]; 420
C-H: ON[C]1CCON1 + [H]; 400
C-H: ONC1C[CH]ON1 + [H]; 397
N-H: O[N]C1CCON1 + [H]; 348
N-H: ONC1CCO[N]1 + [H]; 341
O-H: [O]NC1CCON1 + [H]; 318
C-N: [NH]O + [CH]1CCON1; 294
N-O: [OH] + [NH]C1CCON1; 270